Hydrolysis of the C(=O)-N bond with O by substituent (computed, gas phase, 298.15 K, machine-learned potential, ±0.9 kcal/mol)

substituent	molecule	product	reaction enthalpy (kcal/mol)
fluoro	O=C(NCF)c1cccc(C(F)(F)F)c1	NCF + O=C(O)c1cccc(C(F)(F)F)c1	-0.1
chloro	O=C(NCCl)c1cccc(C(F)(F)F)c1	NCCl + O=C(O)c1cccc(C(F)(F)F)c1	0.5
bromo	O=C(NCBr)c1cccc(C(F)(F)F)c1	NCBr + O=C(O)c1cccc(C(F)(F)F)c1	0.6
cyano	N#CCNC(=O)c1cccc(C(F)(F)F)c1	N#CCN + O=C(O)c1cccc(C(F)(F)F)c1	2.3
trifluoromethyl	O=C(NCC(F)(F)F)c1cccc(C(F)(F)F)c1	NCC(F)(F)F + O=C(O)c1cccc(C(F)(F)F)c1	2.6
nitro	O=C(NC[N+](=O)[O-])c1cccc(C(F)(F)F)c1	NC[N+](=O)[O-] + O=C(O)c1cccc(C(F)(F)F)c1	3.0
methoxy	COCNC(=O)c1cccc(C(F)(F)F)c1	COCN + O=C(O)c1cccc(C(F)(F)F)c1	3.6
ethynyl	C#CCNC(=O)c1cccc(C(F)(F)F)c1	C#CCN + O=C(O)c1cccc(C(F)(F)F)c1	4.2
acetoxy	CC(=O)OCNC(=O)c1cccc(C(F)(F)F)c1	CC(=O)OCN + O=C(O)c1cccc(C(F)(F)F)c1	4.3
methylsulfonyl	CS(=O)(=O)CNC(=O)c1cccc(C(F)(F)F)c1	CS(=O)(=O)CN + O=C(O)c1cccc(C(F)(F)F)c1	4.5
mercapto	O=C(NCS)c1cccc(C(F)(F)F)c1	NCS + O=C(O)c1cccc(C(F)(F)F)c1	5.0
hydroxy	O=C(NCO)c1cccc(C(F)(F)F)c1	NCO + O=C(O)c1cccc(C(F)(F)F)c1	5.2
methylthio	CSCNC(=O)c1cccc(C(F)(F)F)c1	CSCN + O=C(O)c1cccc(C(F)(F)F)c1	5.2
carboxy	O=C(O)CNC(=O)c1cccc(C(F)(F)F)c1	NCC(=O)O + O=C(O)c1cccc(C(F)(F)F)c1	5.2
hydroxymethyl	O=C(NCCO)c1cccc(C(F)(F)F)c1	NCCO + O=C(O)c1cccc(C(F)(F)F)c1	5.3
vinyl	C=CCNC(=O)c1cccc(C(F)(F)F)c1	C=CCN + O=C(O)c1cccc(C(F)(F)F)c1	5.6
methoxycarbonyl	COC(=O)CNC(=O)c1cccc(C(F)(F)F)c1	COC(=O)CN + O=C(O)c1cccc(C(F)(F)F)c1	5.7
dimethylamino	CN(C)CNC(=O)c1cccc(C(F)(F)F)c1	CN(C)CN + O=C(O)c1cccc(C(F)(F)F)c1	5.8
formyl	O=CCNC(=O)c1cccc(C(F)(F)F)c1	NCC=O + O=C(O)c1cccc(C(F)(F)F)c1	5.9
H	CNC(=O)c1cccc(C(F)(F)F)c1	CN + O=C(O)c1cccc(C(F)(F)F)c1	6.1
amino	NCNC(=O)c1cccc(C(F)(F)F)c1	NCN + O=C(O)c1cccc(C(F)(F)F)c1	6.1
cyclopropyl	O=C(NCC1CC1)c1cccc(C(F)(F)F)c1	NCC1CC1 + O=C(O)c1cccc(C(F)(F)F)c1	6.2
methyl	CCNC(=O)c1cccc(C(F)(F)F)c1	CCN + O=C(O)c1cccc(C(F)(F)F)c1	6.3
ethyl	CCCNC(=O)c1cccc(C(F)(F)F)c1	CCCN + O=C(O)c1cccc(C(F)(F)F)c1	6.4
acetyl	CC(=O)CNC(=O)c1cccc(C(F)(F)F)c1	CC(=O)CN + O=C(O)c1cccc(C(F)(F)F)c1	6.7
isopropyl	CC(C)CNC(=O)c1cccc(C(F)(F)F)c1	CC(C)CN + O=C(O)c1cccc(C(F)(F)F)c1	6.9
tert-butyl	CC(C)(C)CNC(=O)c1cccc(C(F)(F)F)c1	CC(C)(C)CN + O=C(O)c1cccc(C(F)(F)F)c1	7.0
aminomethyl	NCCNC(=O)c1cccc(C(F)(F)F)c1	NCCN + O=C(O)c1cccc(C(F)(F)F)c1	7.5